# Bonds broken and formed, calculated (isolated molecules, 298.15 K, bond dissociation enthalpies in kJ/mol, ±2 kJ/mol)

C#Cc1cscc1C1CC1 + BrBr → C#CBr + Brc1cscc1C1CC1; broken C-C in C#Cc1cscc1C1CC1 594.9, Br-Br in BrBr 192.5; formed C-Br in C#CBr 398.6, C-Br in Brc1cscc1C1CC1 349.6; ΔH 787.4 - 748.2 = 39.2 kJ/mol

C#Cc1cscc1CO + CCl → CO + C#Cc1cscc1CCl; broken O-C in C#Cc1cscc1CO 343.4, C-Cl in CCl 349.7; formed O-C in CO 384.1, C-Cl in C#Cc1cscc1CCl 298.9; ΔH 693.1 - 683.0 = 10.1 kJ/mol